**Isomers (calculated, isolated molecules, 298.15 K, ±0.2 kcal/mol)**

**C12H20ClF2N**

| isomer | enthalpy above the lowest of these (kcal/mol) |
| --- | --- |
| CC(C)(C)[C@]1(F)C[C@H](F)[C@H]2NCC[C@H](Cl)[C@H]21 | 0.0 |
| CC(C)(C)[C@]1(F)C[C@H](F)[C@H]2NCC[C@@H](Cl)[C@@H]21 | 6.0 |
| CC(C)(C)[C@]1(F)C[C@H](F)[C@@H]2NCC[C@@H](Cl)[C@@H]21 | 7.4 |
| CC(C)(C)[C@]1(F)C[C@H](F)[C@H]2NCC[C@H](Cl)[C@@H]21 | 7.7 |

**C13H16O**

| isomer | enthalpy above the lowest of these (kcal/mol) |
| --- | --- |
| COc1ccc(/C(C)=C\C2CC2)cc1 | 0.0 |
| COc1ccc(/C(C)=C/C2CC2)cc1 | 1.6 |